Calculated bond strengths (isolated molecules, 298.15 K, from a machine-learned potential, ±2 kJ/mol)

FC(F)(F)c1cc(C(F)(F)F)on1

bond	radicals formed	bond dissociation enthalpy (kJ/mol)
C-C	F[C](F)F + FC(F)(F)c1c[c]no1	458
C-C	FC(F)(F)c1c[c]on1 + F[C](F)F	466
C-F	F[C](F)c1cc(C(F)(F)F)no1 + [F]	491
C-H	FC(F)(F)c1[c]c(C(F)(F)F)on1 + [H]	519
C-F	[F] + F[C](F)c1cc(C(F)(F)F)on1	524

CC(C)CC=CCCO

bond	radicals formed	bond dissociation enthalpy (kJ/mol)
C-C	[CH2]C=CCC(C)C + [CH2]O	306
C-C	C[CH]C + [CH2]C=CCCO	309
C-H	CC(C)[CH]C=CCCO + [H]	358
C-H	CC(C)CC=C[CH]CO + [H]	367
C-C	[CH3] + C[CH]CC=CCCO	372
C-H	CC(C)CC=CC[CH]O + [H]	397
C-O	[CH2]CC=CCC(C)C + [OH]	400
C-H	C[C](C)CC=CCCO + [H]	406
C-H	[CH2]C(C)CC=CCCO + [H]	424
C-C	[CH2]C(C)C + [CH]=CCCO	425
C-C	[CH]=CCC(C)C + [CH2]CO	428
O-H	CC(C)CC=CCC[O] + [H]	445
C-H	CC(C)C[C]=CCCO + [H]	453
C-H	CC(C)CC=[C]CCO + [H]	453